**Geometry and vibrations of Cc1ccc(C#CC2(O[C@H]3CC[C@@H]4CCC[C@H]4C3)CC2)c(C=O)c1, C22H26O2, computed (gas phase, Å, at the energy minimum)**

50
Cc1ccc(C#CC2(O[C@H]3CC[C@@H]4CCC[C@H]4C3)CC2)c(C=O)c1
H 5.015 -1.768 3.075
H 4.196 -1.288 0.927
H 3.119 -1.343 4.450
C 2.288 -0.354 2.677
C -2.507 -0.498 -6.607
H -0.237 -0.919 -1.128
C -1.359 -0.562 -2.978
C 3.049 0.398 1.590
H -4.364 0.953 -2.579
H 2.744 1.111 -0.435
H -3.223 1.648 3.369
O -1.042 1.249 2.124
H 1.096 2.256 1.029
H -1.815 -1.277 -6.920
H -3.505 -0.763 -6.953
H -4.413 0.610 -5.016
O 0.799 -1.532 -2.740
H 0.250 1.326 -0.195
H 3.395 0.391 4.360
C -3.417 0.970 2.553
C 2.213 0.544 0.332
C -2.434 0.055 -2.318
H -2.219 0.427 -7.108
H 1.203 1.337 3.451
C -3.532 0.476 -3.077
C 4.667 -0.740 2.988
C -2.416 0.263 -0.903
H -2.223 -0.634 3.516
C -0.178 -1.039 -2.220
C -2.482 -0.324 -5.115
H -4.364 1.085 2.050
H 5.455 -0.104 3.387
C 3.343 -0.525 3.766
H 2.047 -1.346 2.270
H 5.162 0.177 1.038
H -0.546 -1.221 -4.829
H 2.019 -0.448 -0.090
C 0.991 0.346 3.039
C 0.142 0.512 1.786
H -3.347 -1.233 2.197
C -3.552 0.283 -4.449
C 0.895 1.239 0.679
C -2.813 -0.408 2.641
H 3.263 1.402 1.981
C -1.394 -0.741 -4.360
C -2.224 0.635 1.717
H 0.427 -0.208 3.792
H -0.154 -0.482 1.430
C -2.374 0.447 0.293
C 4.356 -0.381 1.514

Vibrational wavenumbers, cm⁻¹: 12, 19, 29, 32, 50, 56, 58, 83, 97, 116, 145, 172, 173, 196, 198, 216, 241, 268, 277, 303, 330, 349, 359, 383, 407, 422, 439, 461, 483, 492, 501, 543, 561, 566, 587, 605, 618, 639, 664, 734, 744, 769, 777, 792, 823, 842, 844, 876, 912, 914, 919, 925, 927, 934, 958, 973, 980, 984, 985, 1001, 1023, 1024, 1028, 1044, 1047, 1064, 1066, 1079, 1082, 1099, 1119, 1124, 1134, 1150, 1176, 1178, 1197, 1208, 1217, 1223, 1246, 1248, 1267, 1278, 1290, 1293, 1303, 1304, 1316, 1319, 1324, 1331, 1344, 1350, 1365, 1373, 1384, 1405, 1410, 1412, 1417, 1422, 1446, 1454, 1487, 1492, 1494, 1496, 1497, 1501, 1502, 1505, 1521, 1532, 1602, 1657, 1744, 2286, 2969, 2982, 2982, 3000, 3015, 3024, 3034, 3038, 3038, 3041, 3063, 3073, 3074, 3086, 3090, 3096, 3108, 3113, 3133, 3150, 3158, 3178, 3187, 3204, 3246, 3259
Zero-point energy: 1124.5 kJ/mol
Entropy at 298.15 K (vibrations below 60 cm^-1 counted as 60): 667.5 J/(mol K)
Rotational constants (GHz): 0.365, 0.126, 0.098